**Conformers, computed (gas phase, atoms numbered as in the SMILES, hydrogens last, ±0.1 kcal/mol)**

NC[C@@H]1CO[C@@H](S)C1:

conformer: shape | energy above the lowest (kcal/mol)
1: H9-N1-C2-C3 -71°; N1-C2-C3-C4 -67°; O5-C6-S7-H17 -61° | 0.00
2: H9-N1-C2-C3 -174°; N1-C2-C3-C4 176°; O5-C6-S7-H17 -61° | 0.16
3: H9-N1-C2-C3 63°; N1-C2-C3-C4 -69°; O5-C6-S7-H17 -62° | 0.64
4: H9-N1-C2-C3 59°; N1-C2-C3-C4 178°; O5-C6-S7-H17 -58° | 0.84

NC[C@@H]1CO[C@@H](c2ccccc2)C1:

1: H14-N1-C2-C3 177°; N1-C2-C3-C4 -60°; O5-C6-C7-C8 -168° | 0.00
2: H14-N1-C2-C3 -71°; N1-C2-C3-C4 -69°; O5-C6-C7-C8 -160° | 0.23
3: H14-N1-C2-C3 68°; N1-C2-C3-C4 176°; O5-C6-C7-C8 18° | 0.23
4: H14-N1-C2-C3 64°; N1-C2-C3-C4 180°; O5-C6-C7-C8 9° | 0.28
5: H14-N1-C2-C3 -167°; N1-C2-C3-C4 -67°; O5-C6-C7-C8 17° | 0.68

O=C(O)[C@@H]1C[C@H](Cl)CO1:

1: O1-C2-O3-H10 177°; O1-C2-C4-C5 -57°; hydrogen bond O3-H···O9 1.93 Å | 0.00
2: O1-C2-O3-H10 -179°; O1-C2-C4-C5 -61°; hydrogen bond O3-H···O9 1.93 Å | 1.25
3: O1-C2-O3-H10 0°; O1-C2-C4-C5 -93° | 2.02
4: O1-C2-O3-H10 177°; O1-C2-C4-C5 97° | 7.39